## Calculated bond strengths (isolated molecules, 298.15 K, ±2 kJ/mol)

### C=CCC(=O)CC(=O)S

bond: radicals formed | bond dissociation enthalpy (kJ/mol)
- C-C: [CH]=C + [CH2]C(=O)CC(=O)S | 394
- C-C: [CH2]C=C + O=[C]CC(=O)S | 294
- C-C: C=CC[C]=O + [CH2]C(=O)S | 323
- C-C: [CH2]C(=O)CC=C + O=[C]S | 309
- C-S: C=CCC(=O)C[C]=O + [SH] | 310
- C-H: [CH]=CCC(=O)CC(=O)S + [H] | 467
- C-H: C=[C]CC(=O)CC(=O)S + [H] | 451
- C-H: C=C[CH]C(=O)CC(=O)S + [H] | 336
- C-H: C=CCC(=O)[CH]C(=O)S + [H] | 386
- S-H: C=CCC(=O)CC(=O)[S] + [H] | 371

### C=CCC(=O)CC(=O)[SiH3]

- C-C: [CH]=C + [CH2]C(=O)CC(=O)[SiH3] | 394
- C-C: [CH2]C=C + O=[C]CC(=O)[SiH3] | 292
- C-C: C=CC[C]=O + [CH2]C(=O)[SiH3] | 319
- C-C: [CH2]C(=O)CC=C + O=[C][SiH3] | 289
- C-Si: C=CCC(=O)C[C]=O + [SiH3] | 300
- C-H: [CH]=CCC(=O)CC(=O)[SiH3] + [H] | 468
- C-H: C=[C]CC(=O)CC(=O)[SiH3] + [H] | 453
- C-H: C=C[CH]C(=O)CC(=O)[SiH3] + [H] | 335
- C-H: C=CCC(=O)[CH]C(=O)[SiH3] + [H] | 373
- Si-H: C=CCC(=O)CC(=O)[SiH2] + [H] | 376

### C=CCC(=O)CC(=O)[Si](C)(C)C

- C-C: [CH]=C + [CH2]C(=O)CC(=O)[Si](C)(C)C | 396
- C-C: [CH2]C=C + C[Si](C)(C)C(=O)C[C]=O | 292
- C-C: C=CC[C]=O + [CH2]C(=O)[Si](C)(C)C | 323
- C-C: [CH2]C(=O)CC=C + C[Si](C)(C)[C]=O | 290
- C-Si: C=CCC(=O)C[C]=O + C[Si](C)C | 328
- C-Si: C=CCC(=O)CC(=O)[Si](C)C + [CH3] | 378
- C-H: [CH]=CCC(=O)CC(=O)[Si](C)(C)C + [H] | 466
- C-H: C=[C]CC(=O)CC(=O)[Si](C)(C)C + [H] | 458
- C-H: C=C[CH]C(=O)CC(=O)[Si](C)(C)C + [H] | 337
- C-H: C=CCC(=O)[CH]C(=O)[Si](C)(C)C + [H] | 381
- C-H: [CH2][Si](C)(C)C(=O)CC(=O)CC=C + [H] | 421

### CC#CC(=O)CC(=O)NC(C)=O

- C-C: [CH3] + [C]#CC(=O)CC(=O)NC(C)=O | 535
- C-C: [C]#CC + CC(=O)NC(=O)C[C]=O | 488
- C-C: CC#C[C]=O + [CH2]C(=O)NC(C)=O | 327
- C-C: [CH2]C(=O)C#CC + CC(=O)N[C]=O | 337
- C-N: CC#CC(=O)C[C]=O + CC([NH])=O | 425
- C-N: CC#CC(=O)CC([NH])=O + C[C]=O | 423
- C-C: CC#CC(=O)CC(=O)N[C]=O + [CH3] | 376
- C-H: [CH2]C#CC(=O)CC(=O)NC(C)=O + [H] | 378
- C-H: CC#CC(=O)[CH]C(=O)NC(C)=O + [H] | 379
- N-H: CC#CC(=O)CC(=O)[N]C(C)=O + [H] | 484
- C-H: [CH2]C(=O)NC(=O)CC(=O)C#CC + [H] | 409

### CC#CC(=O)CC(=O)O

- C-C: [CH3] + [C]#CC(=O)CC(=O)O | 534
- C-C: [C]#CC + O=[C]CC(=O)O | 489
- C-C: CC#C[C]=O + [CH2]C(=O)O | 322
- C-C: [CH2]C(=O)C#CC + O=[C]O | 354
- C-O: CC#CC(=O)C[C]=O + [OH] | 458
- C-H: [CH2]C#CC(=O)CC(=O)O + [H] | 380
- C-H: CC#CC(=O)[CH]C(=O)O + [H] | 381
- O-H: CC#CC(=O)CC([O])=O + [H] | 463

### CC(=O)C(=O)CC(=O)N(C)C

- C-C: [CH3] + CN(C)C(=O)CC(=O)[C]=O | 366
- C-C: C[C]=O + CN(C)C(=O)C[C]=O | 317
- C-C: CC(=O)[C]=O + [CH2]C(=O)N(C)C | 343
- C-C: [CH2]C(=O)C(C)=O + CN(C)[C]=O | 330
- C-N: CC(=O)C(=O)C[C]=O + C[N]C | 390
- C-N: C[N]C(=O)CC(=O)C(C)=O + [CH3] | 375
- C-H: [CH2]C(=O)C(=O)CC(=O)N(C)C + [H] | 402
- C-H: CC(=O)C(=O)[CH]C(=O)N(C)C + [H] | 392
- C-H: [CH2]N(C)C(=O)CC(=O)C(C)=O + [H] | 388